Calculated proton affinities of N#CC=CCCO (gas phase, 298.15 K, ±1.8 kJ/mol)

ion formed      atom  proton affinity (kJ/mol)
[NH+]#CC=CCCO   N     824
N#CC=CCC[OH2+]  O     807